Reaction enthalpies from bond strengths, computed (gas phase, 298.15 K, bond dissociation enthalpies in kJ/mol, ±2 kJ/mol)

CC(=O)C1CC(S(C)(=O)=O)CO1 + hydrogen peroxide (OO) → CS(=O)(=O)O + CC(=O)C1CC(O)CO1: ΔH -276.5 kJ/mol
  broken: S-C in CC(=O)C1CC(S(C)(=O)=O)CO1 292.9, O-O in hydrogen peroxide (OO) 209.5
  formed: S-O in CS(=O)(=O)O 378.3, C-O in CC(=O)C1CC(O)CO1 400.6